Conformers, computed (gas phase, atoms numbered as in the SMILES, hydrogens last, ±0.1 kcal/mol)

C#C[C@@H]1O[C@@](C=C)(NC(=O)c2nnns2)[C@@H](NO)[C@H]1C(N)=O:

conformer: shape | relative energy (kcal/mol)
1: O4-C5-C6-C7 -14°; O4-C5-N8-C9 -171°; C5-N8-C9-O10 -5°; N8-C9-C11-N12 -1°; C5-C16-N17-O18 -155°; hydrogen bond N17-H···O10 2.18 Å | 0.00
2: O4-C5-C6-C7 -167°; O4-C5-N8-C9 -69°; C5-N8-C9-O10 -3°; N8-C9-C11-N12 -4°; C5-C16-N17-O18 -82°; hydrogen bond N8-H···O18 1.96 Å; hydrogen bond N17-H···O22 2.02 Å | 1.74
3: O4-C5-C6-C7 -6°; O4-C5-N8-C9 -116°; C5-N8-C9-O10 -3°; N8-C9-C11-N12 2°; C5-C16-N17-O18 -61°; hydrogen bond N8-H···O22 1.99 Å | 2.05
4: O4-C5-C6-C7 -6°; O4-C5-N8-C9 174°; C5-N8-C9-O10 8°; N8-C9-C11-N12 7°; C5-C16-N17-O18 71° | 2.43
5: O4-C5-C6-C7 113°; O4-C5-N8-C9 26°; C5-N8-C9-O10 -5°; N8-C9-C11-N12 2°; C5-C16-N17-O18 -169°; hydrogen bond N17-H···O22 1.99 Å | 3.60

C#C[C@@H]1O[C@@](C=C)(NC(=O)c2nnns2)[C@H](NO)[C@H]1C(N)=O:

1: O4-C5-C6-C7 -3°; O4-C5-N8-C9 57°; C5-N8-C9-O10 7°; N8-C9-C11-N12 3°; C5-C16-N17-O18 -84° | 0.00
2: O4-C5-C6-C7 3°; O4-C5-N8-C9 -163°; C5-N8-C9-O10 -3°; N8-C9-C11-N12 0°; C5-C16-N17-O18 81°; hydrogen bond N17-H···O22 2.28 Å; hydrogen bond O18-H···O10 1.99 Å | 1.32
3: O4-C5-C6-C7 146°; O4-C5-N8-C9 74°; C5-N8-C9-O10 4°; N8-C9-C11-N12 2°; C5-C16-N17-O18 -172°; hydrogen bond O18-H···O22 2.02 Å | 4.20
4: O4-C5-C6-C7 156°; O4-C5-N8-C9 57°; C5-N8-C9-O10 8°; N8-C9-C11-N12 1°; C5-C16-N17-O18 -178°; hydrogen bond N21-H···O10 1.98 Å | 5.24
5: O4-C5-C6-C7 -127°; O4-C5-N8-C9 -62°; C5-N8-C9-O10 2°; N8-C9-C11-N12 4°; C5-C16-N17-O18 70°; hydrogen bond N8-H···O18 2.29 Å; hydrogen bond N17-H···O22 2.25 Å | 5.76

C#C[C@@H]1O[C@](C=C)(NC(=O)c2nnns2)[C@@H](NO)[C@@H]1C(N)=O:

1: O4-C5-C6-C7 8°; O4-C5-N8-C9 -173°; C5-N8-C9-O10 -10°; N8-C9-C11-N12 1°; C5-C16-N17-O18 -171° | 0.00
2: O4-C5-C6-C7 21°; O4-C5-N8-C9 76°; C5-N8-C9-O10 14°; N8-C9-C11-N12 5°; C5-C16-N17-O18 -172°; hydrogen bond N21-H···O18 1.93 Å | 0.94
3: O4-C5-C6-C7 3°; O4-C5-N8-C9 61°; C5-N8-C9-O10 -4°; N8-C9-C11-N12 -2°; C5-C16-N17-O18 -74°; hydrogen bond N17-H···O22 2.20 Å | 1.03
4: O4-C5-C6-C7 2°; O4-C5-N8-C9 61°; C5-N8-C9-O10 -3°; N8-C9-C11-N12 -1°; C5-C16-N17-O18 -76°; hydrogen bond N17-H···O22 2.13 Å | 1.05
5: O4-C5-C6-C7 4°; O4-C5-N8-C9 -174°; C5-N8-C9-O10 -9°; N8-C9-C11-N12 0°; C5-C16-N17-O18 172° | 1.08

C#C[C@@H]1O[C@@H](Cc2ccccc2)C[C@@H]2CC[C@@H](NO)N[C@H](F)[C@@H]21:

1: O4-C5-C6-C7 69°; C5-C6-C7-C8 96°; C16-C17-N18-O19 -59°; C17-N18-O19-H43 -123° | 0.00
2: O4-C5-C6-C7 -176°; C5-C6-C7-C8 -105°; C16-C17-N18-O19 178°; C17-N18-O19-H43 123°; C2 on C3 axial; C6 on C5 equatorial; C15 on C14 axial; C21 on C23 equatorial | 1.53
3: O4-C5-C6-C7 -170°; C5-C6-C7-C8 72°; C16-C17-N18-O19 -171°; C17-N18-O19-H43 -128° | 1.56
4: O4-C5-C6-C7 -180°; C5-C6-C7-C8 72°; C16-C17-N18-O19 -180°; C17-N18-O19-H43 122° | 1.89
5: O4-C5-C6-C7 -175°; C5-C6-C7-C8 73°; C16-C17-N18-O19 55°; C17-N18-O19-H43 125°; C2 on C3 axial; C6 on C5 equatorial; C15 on C14 axial; C21 on C23 equatorial | 2.74

C#C[C@@H]1O[C@@H](Cc2ccccc2)C[C@@H]2CC[C@H](NO)N[C@@H](F)[C@@H]21:

1: O4-C5-C6-C7 -68°; C5-C6-C7-C8 81°; C16-C17-N18-O19 -177°; C17-N18-O19-H43 -118°; C2 on C3 axial; C6 on C5 equatorial; C15 on C14 axial; C21 on C23 equatorial; hydrogen bond N20-H···O19 2.19 Å | 0.00
2: O4-C5-C6-C7 67°; C5-C6-C7-C8 103°; C16-C17-N18-O19 -176°; C17-N18-O19-H43 -118°; C2 on C3 axial; C6 on C5 equatorial; C15 on C14 axial; C21 on C23 equatorial; hydrogen bond N20-H···O19 2.19 Å | 0.01
3: O4-C5-C6-C7 -174°; C5-C6-C7-C8 76°; C16-C17-N18-O19 -49°; C17-N18-O19-H43 -75°; C2 on C3 axial; C6 on C5 equatorial; C15 on C14 axial; C21 on C23 equatorial | 0.83
4: O4-C5-C6-C7 -79°; C5-C6-C7-C8 -153°; C16-C17-N18-O19 -176°; C17-N18-O19-H43 -117°; C2 on C3 axial; C6 on C5 equatorial; C15 on C14 axial; C21 on C23 equatorial; hydrogen bond N20-H···O19 2.19 Å | 0.84
5: O4-C5-C6-C7 -175°; C5-C6-C7-C8 -104°; C16-C17-N18-O19 84°; C17-N18-O19-H43 -125°; C2 on C3 axial; C6 on C5 equatorial; C15 on C14 axial; C21 on C23 equatorial | 0.98

C#C[C@@H]1O[C@](NC(=O)c2csnn2)(S(C)(=O)=O)C[C@@H]2CCN[C@@H]21:

1: O4-C5-N6-C7 -58°; C5-N6-C7-O8 12°; N6-C7-C9-C10 179°; O4-C5-S14-C15 24°; C2 on C3 equatorial; N6 on C5 axial; S14 on C5 equatorial; C20 on C19 equatorial; N22 on C23 axial | 0.00
2: O4-C5-N6-C7 158°; C5-N6-C7-O8 -17°; N6-C7-C9-C10 177°; O4-C5-S14-C15 48°; C2 on C3 equatorial; N6 on C5 axial; S14 on C5 equatorial; C20 on C19 equatorial; N22 on C23 axial; hydrogen bond N6-H···N13 2.18 Å | 0.65
3: O4-C5-N6-C7 156°; C5-N6-C7-O8 -13°; N6-C7-C9-C10 -180°; O4-C5-S14-C15 -52° | 1.05
4: O4-C5-N6-C7 -56°; C5-N6-C7-O8 8°; N6-C7-C9-C10 179°; O4-C5-S14-C15 23° | 2.09